Enthalpies of isomers, calculated (gas phase, 298.15 K)

**C13H23NO2 (±1.1 kJ/mol)**

isomer: relative enthalpy (kJ/mol)
CCOCC(C)(C)[C@H]1CCCO[C@H](C#N)C1: 0.0
CCOCC(C)(C)[C@H]1CCCO[C@@H](C#N)C1: 1.2

**C13H11NO (±1 kJ/mol)**

N#Cc1ccc([C@H]2C=C([C@@H]3CO3)C2)cc1: 0.0
N#Cc1ccc([C@H]2C=C([C@H]3CO3)C2)cc1: 0.5

**C14H15NO2 (±3 kJ/mol)**

CC(=O)O/C=C/C=C/C=C/c1ccc(N)cc1: 0.0
COC(=O)/C=C/C=C/C=C/c1ccc(N)cc1: 1.2
C=C[C@H](CC#N)O/C=C\c1ccc(OC)cc1: 133.4
C=CO[C@H](/C=C/CC#N)c1ccc(OC)cc1: 139.5
CC/C=C/C=C/C=C/c1ccc([N+](=O)[O-])cc1: 284.4

**C10H14N4O2S (±3 kJ/mol)**

NC(=O)[C@H]1CCC[C@@H]1NC(=O)Nc1cncs1: 0.0
CC(=O)N1CC[C@H](/C=N/c2nc(CO)ns2)C1: 140.2
CSc1c(N)cc(N)nc1OC(=O)C1CNC1: 141.3
CO[C@H]1CS[C@@H](NN)c2c(C(N)=O)ccnc21: 194.4
CSc1cnc(OC(=O)[C@H]2CCCNC2)nn1: 227.4
O=C(Nc1cnno1)[C@]12CCSC[C@@H]1CCN2: 244.1
C#C[C@H](N)N(CCS(N)(=O)=O)c1ccccn1: 316.1
CS(=O)(=O)[C@H](N)c1cnn(C#CC2CCC2)n1: 513.0

**C8H15BrOSi (±0.9 kJ/mol)**

C=C(Br)CO/C=C/[Si](C)(C)C: 0.0
C=C(Br)CO/C=C\[Si](C)(C)C: 3.2

**C18H25NO2S (±1.3 kJ/mol)**

COC(=O)c1ccccc1C[C@H]1CC[C@H]2CNC[C@@H]2CCS1: 0.0
COC(=O)c1ccccc1C[C@H]1CC[C@@H]2CNC[C@H]2CCS1: 2.7
COC(=O)c1ccccc1C[C@H]1CC[C@@H]2CNC[C@@H]2CCS1: 3.4
COC(=O)c1ccccc1C[C@H]1CC[C@H]2CNC[C@H]2CCS1: 6.7

**C7H13NO4 (±0.9 kJ/mol)**

COC/C=N/OC(=O)CCOC: 0.0
COC/C=N\OC(=O)CCOC: 0.9

**C14H16O (±1 kJ/mol)**

CC#C[C@H]1CC[C@@H]1c1ccc(OC)cc1: 0.0
CC#C[C@H]1CC[C@H]1c1ccc(OC)cc1: 5.3